**Calculated tautomers (gas phase, 298.15 K, machine-learned potential, ±1.7 kJ/mol)**

tautomer A,tautomer B,ΔH (A to B) (kJ/mol),ΔG (A to B) (kJ/mol)
O=C(O)CC1CCCO1,OC(O)=CC1CCCO1,87,85